**Geometry of CC(C)C(=O)C(=O)C1CC1, C8H12O2 (calculated, isolated molecules, Å, at the energy minimum)**

22
CC(C)C(=O)C(=O)C1CC1 C8H12O2
H -3.7547 1.2455 0.2185
C -1.2556 1.6160 1.3423
H -3.2820 -0.2527 1.0291
C 0.7135 -0.0962 -0.4689
H 3.0400 -2.2570 -1.7616
C -0.7317 -0.3761 -0.0125
H -1.4700 1.4397 -0.7763
C -3.1052 0.3734 0.1560
C -1.6526 0.8126 0.0981
H -0.2250 1.9603 1.2844
H 2.6809 -0.5114 -2.1989
C 2.7445 -1.2723 -1.4359
H -1.9014 2.4878 1.4355
H -3.3824 -0.2024 -0.7252
H 3.6610 -1.5066 0.5662
O 1.0014 1.0008 -0.9047
C 1.6709 -1.2110 -0.3667
H 3.2888 0.2227 0.0784
O -1.0589 -1.5142 0.2413
C 3.1089 -0.8315 -0.0681
H -1.3764 1.0085 2.2399
H 1.2861 -2.1357 0.0290

Rotational constants (GHz): 2.913, 0.762, 0.686